# Electron affinities of radicals (calculated, gas phase, 298.15 K, from a machine-learned potential, ±0.5 kcal/mol)

radical: anion | electron affinity (kcal/mol)
[CH2]C(=O)C(O)C(N)=O: [CH2-]C(=O)C(O)C(N)=O | 57.0
CC(=O)[C](O)C(N)=O: CC(=O)[C-](O)C(N)=O | 47.8
CC(=O)C([O])C(N)=O: CC(=O)C([O-])C(N)=O | 68.9
CC(=O)C(O)C([NH])=O: CC(=O)C(O)C([NH-])=O | 82.1
[S]c1ccc(Br)s1: [S-]c1ccc(Br)s1 | 58.1